## Vibrations of CN(C[C@@H]1CO1)C(=O)CF, C6H10FNO2 (computed, isolated molecules, harmonic)

Frequencies (harmonic, cm-1): 70, 72, 91, 114, 152, 160, 239, 276, 313, 352, 417, 465, 571, 604, 701, 756, 800, 861, 933, 989, 999, 1032, 1078, 1094, 1102, 1155, 1162, 1166, 1196, 1246, 1272, 1298, 1344, 1396, 1406, 1444, 1458, 1469, 1490, 1508, 1517, 1535, 1545, 1720, 3048, 3052, 3062, 3116, 3126, 3133, 3133, 3156, 3172, 3225
Zero-point energy: 102.6 kcal/mol
Entropy at 298.15 K (vibrations below 60 cm^-1 counted as 60): 423.7 J/(mol K)
Rotational constants (GHz): 2.476, 0.863, 0.762